One bond to hydrogen stretched or pressed: computed positions (Å) and forces (eV/Å, ±0.009); atoms in the order of the SMILES, hydrogens last

molecule,bond,relaxed length (Å),length (Å),"force on H, away from its neighbour (eV/Å)",energy above the relaxed shape (eV)
C=CC/C=C\C(=C)C1CCC1,C2–H14,1.085,0.955,6.579,0.378
C=C(/C=C/CC#N)C(=O)O,C5–H15,1.092,0.960,6.313,0.363
NC/C=C/C=C/C=C/CN,C3–H15,1.086,1.305,-4.012,0.535
O=C(/C=C(/O)Cc1ccccc1)CCCO,C6–H19,1.088,1.306,-4.005,0.536
C#CCCSCOC,C8–H16,1.093,1.203,-2.545,0.155
C=C[C@@H](N/C=C\c1ccncc1)c1ccncc1,C9–H27,1.084,0.998,3.779,0.148
CC#C/C=C/c1ccco1,C1–H12,1.088,1.306,-3.935,0.527

**C=CC/C=C\C(=C)C1CCC1**

atom,x (Å),y (Å),z (Å),Fx (eV/Å),Fy (eV/Å),Fz (eV/Å)
C1,-2.683,3.584,-1.474,-0.055,0.018,0.166
C2,-1.826,2.566,-1.451,-2.955,1.702,5.323
C3,-1.509,1.750,-0.232,-0.079,0.056,0.117
C4,-1.910,0.313,-0.405,-0.011,0.002,0.002
C5,-1.091,-0.738,-0.544,0.008,0.006,-0.007
C6,0.383,-0.721,-0.561,-0.010,0.003,0.001
C7,1.089,0.102,-1.345,-0.011,0.012,-0.016
C8,1.028,-1.722,0.346,-0.001,-0.011,0.001
C9,0.794,-1.596,1.874,0.006,0.035,0.008
C10,2.233,-2.116,2.079,0.009,0.003,-0.019
C11,2.545,-1.690,0.627,-0.015,-0.014,-0.004
H12,-3.208,3.893,-0.579,-0.011,0.019,-0.024
H13,-2.878,4.137,-2.381,0.001,-0.003,-0.021
H14,-1.382,2.311,-2.257,3.069,-1.765,-5.545
H15,-0.442,1.806,-0.017,0.010,0.003,-0.001
H16,-2.048,2.172,0.620,0.018,-0.028,-0.007
H17,-2.978,0.125,-0.408,0.016,-0.004,0.000
H18,-1.545,-1.723,-0.600,-0.004,-0.011,0.001
H19,2.169,0.088,-1.346,0.010,-0.003,0.006
H20,0.598,0.786,-2.023,0.003,0.000,0.003
H21,0.734,-2.728,0.032,0.003,-0.004,-0.001
H22,0.708,-0.546,2.156,0.002,-0.017,-0.004
H23,-0.027,-2.155,2.315,-0.009,-0.002,0.002
H24,2.250,-3.199,2.185,-0.004,-0.008,0.004
H25,2.826,-1.670,2.873,0.000,-0.002,0.011
H26,3.189,-2.328,0.025,0.003,0.007,0.005
H27,2.920,-0.668,0.598,0.007,0.006,0.000

**C=C(/C=C/CC#N)C(=O)O**

atom,x (Å),y (Å),z (Å),Fx (eV/Å),Fy (eV/Å),Fz (eV/Å)
C1,-2.067,1.240,0.217,-0.002,-0.018,-0.018
C2,-1.225,0.253,-0.135,-0.038,0.015,-0.002
C3,0.190,0.342,0.226,0.027,-0.020,-0.008
C4,1.162,-0.536,-0.039,-0.112,0.009,0.061
C5,2.594,-0.350,0.379,-3.479,-0.027,4.860
C6,2.836,0.884,1.122,-0.038,0.122,0.159
N7,2.999,1.869,1.707,-0.007,-0.078,-0.053
C8,-1.750,-0.919,-0.890,-0.028,0.019,0.010
O9,-1.097,-1.859,-1.268,0.025,-0.024,-0.010
O10,-3.076,-0.842,-1.126,-0.001,-0.006,-0.005
H11,-3.115,1.206,-0.033,0.002,-0.003,0.001
H12,-1.698,2.096,0.764,0.004,0.011,0.010
H13,0.442,1.244,0.775,-0.003,-0.004,0.007
H14,0.950,-1.443,-0.583,-0.001,-0.002,-0.009
H15,3.164,-0.351,-0.394,3.716,-0.023,-5.103
H16,2.915,-1.191,0.997,-0.077,0.014,0.091
H17,-3.300,-1.644,-1.613,0.008,0.014,0.009

**NC/C=C/C=C/C=C/CN**

atom,x (Å),y (Å),z (Å),Fx (eV/Å),Fy (eV/Å),Fz (eV/Å)
N1,0.609,-0.025,5.180,0.008,-0.026,0.004
C2,0.862,-1.015,4.129,0.237,0.167,0.082
C3,1.020,-0.440,2.755,2.681,2.171,-0.478
C4,0.185,-0.688,1.735,0.228,0.223,-0.121
C5,0.321,-0.109,0.415,-0.010,-0.010,-0.022
C6,-0.522,-0.360,-0.604,0.006,-0.001,-0.015
C7,-0.379,0.217,-1.925,0.018,0.010,0.034
C8,-1.215,-0.030,-2.942,0.010,0.008,-0.027
C9,-1.103,0.544,-4.326,-0.022,-0.015,-0.008
N10,0.006,1.444,-4.595,0.019,-0.003,0.005
H11,-0.177,0.555,4.914,-0.011,0.006,-0.009
H12,1.402,0.597,5.270,-0.007,-0.024,-0.017
H13,1.761,-1.566,4.412,-0.027,0.012,-0.012
H14,0.040,-1.731,4.130,-0.023,0.013,-0.056
H15,2.018,0.380,2.572,-3.079,-2.512,0.553
H16,-0.649,-1.366,1.889,0.022,0.000,0.056
H17,1.159,0.563,0.254,-0.013,-0.015,0.025
H18,-1.360,-1.032,-0.443,-0.006,-0.005,-0.004
H19,0.464,0.884,-2.074,-0.011,-0.007,0.003
H20,-2.053,-0.701,-2.776,-0.010,-0.004,0.002
H21,-1.049,-0.279,-5.043,-0.003,0.004,0.008
H22,-2.030,1.072,-4.562,0.007,-0.005,0.003
H23,0.887,0.978,-4.424,-0.012,0.011,-0.004
H24,-0.028,2.241,-3.973,0.003,0.002,-0.003

**O=C(/C=C(/O)Cc1ccccc1)CCCO**

atom,x (Å),y (Å),z (Å),Fx (eV/Å),Fy (eV/Å),Fz (eV/Å)
O1,0.913,0.472,1.607,0.042,0.040,0.042
C2,-0.254,0.232,1.901,-0.055,-0.014,0.020
C3,-1.272,-0.137,0.930,-0.006,0.056,0.040
C4,-1.054,-0.257,-0.397,0.200,-0.084,0.064
O5,-2.107,-0.581,-1.169,0.015,-0.017,-0.037
C6,0.273,-0.033,-1.085,2.413,-1.650,1.777
C7,0.293,-0.510,-2.513,0.098,-0.086,0.151
C8,-0.102,0.331,-3.554,-0.001,0.044,0.013
C9,-0.116,-0.124,-4.869,-0.004,-0.007,0.010
C10,0.267,-1.429,-5.157,-0.013,0.011,-0.032
C11,0.660,-2.276,-4.127,-0.026,0.028,0.016
C12,0.669,-1.820,-2.814,-0.012,-0.028,-0.071
C13,-0.736,0.305,3.339,-0.012,-0.023,-0.005
C14,0.373,0.487,4.368,0.022,-0.019,0.016
C15,0.772,1.937,4.592,-0.006,-0.017,0.009
O16,1.106,2.620,3.400,-0.003,0.029,-0.006
H17,-2.277,-0.317,1.289,0.006,0.008,-0.002
H18,-1.811,-0.673,-2.084,-0.008,-0.005,0.005
H19,1.203,-0.617,-0.379,-2.858,1.811,-2.144
H20,0.499,1.033,-1.032,0.165,-0.069,0.120
H21,-0.393,1.351,-3.331,0.010,-0.014,-0.011
H22,-0.421,0.541,-5.664,0.006,-0.004,-0.001
H23,0.259,-1.783,-6.179,0.006,0.007,0.021
H24,0.959,-3.291,-4.345,0.011,-0.023,-0.002
H25,0.975,-2.482,-2.015,0.013,0.012,0.024
H26,-1.456,1.127,3.396,-0.008,-0.001,-0.007
H27,-1.304,-0.607,3.534,0.002,0.003,0.005
H28,0.047,0.080,5.327,0.004,0.011,-0.016
H29,1.247,-0.089,4.057,-0.005,0.007,0.003
H30,1.609,1.972,5.296,-0.002,0.000,0.007
H31,-0.061,2.480,5.043,0.001,0.003,0.005
H32,1.393,1.962,2.756,0.006,-0.012,-0.014

**C#CCCSCOC**

atom,x (Å),y (Å),z (Å),Fx (eV/Å),Fy (eV/Å),Fz (eV/Å)
C1,-1.358,-2.034,3.276,0.038,0.059,-0.046
C2,-0.752,-1.153,2.719,-0.049,-0.074,0.050
C3,-0.006,-0.115,2.011,0.011,0.017,-0.002
C4,0.614,-0.653,0.721,0.031,0.013,0.003
S5,1.536,0.601,-0.198,-0.013,-0.012,0.003
C6,0.141,1.459,-0.975,-0.006,-0.009,0.039
O7,-0.589,0.688,-1.885,0.120,0.032,-0.169
C8,0.126,0.408,-3.074,0.552,1.963,-0.894
H9,-1.899,-2.801,3.773,0.007,0.001,0.001
H10,-0.677,0.715,1.784,-0.004,0.001,0.002
H11,0.781,0.280,2.654,-0.004,-0.004,-0.006
H12,1.324,-1.445,0.949,-0.006,0.003,-0.003
H13,-0.148,-1.067,0.064,-0.019,-0.006,-0.003
H14,0.577,2.341,-1.451,0.001,-0.003,-0.030
H15,-0.562,1.776,-0.209,-0.003,-0.005,-0.004
H16,0.458,1.428,-3.618,-0.686,-2.172,1.135
H17,-0.547,-0.144,-3.721,0.002,0.083,-0.046
H18,1.014,-0.191,-2.867,0.030,0.115,-0.033

**C=C[C@@H](N/C=C\c1ccncc1)c1ccncc1**

atom,x (Å),y (Å),z (Å),Fx (eV/Å),Fy (eV/Å),Fz (eV/Å)
C1,2.706,0.938,-2.235,0.028,0.005,0.008
C2,2.019,1.140,-1.113,-0.006,0.004,-0.001
C3,0.524,1.019,-1.023,0.004,0.008,-0.005
N4,0.206,-0.027,-0.057,-0.025,0.017,0.013
C5,-1.128,-0.371,0.095,0.007,-0.009,0.004
C6,-1.628,-1.539,0.542,-0.016,0.014,-0.016
C7,-0.873,-2.722,0.944,-0.003,-0.011,0.002
C8,0.414,-2.679,1.490,-0.080,-0.045,-0.035
C9,1.051,-3.865,1.836,-3.318,-0.028,-1.419
N10,0.513,-5.077,1.689,-0.084,-0.044,-0.040
C11,-0.726,-5.116,1.188,-0.008,0.015,0.002
C12,-1.447,-3.992,0.814,0.033,0.004,0.007
C13,-0.072,2.346,-0.602,0.001,-0.033,0.020
C14,-0.529,3.248,-1.555,-0.001,0.000,-0.020
C15,-1.026,4.477,-1.140,0.001,0.006,-0.004
N16,-1.095,4.855,0.138,-0.001,0.014,0.014
C17,-0.653,3.981,1.047,0.001,-0.013,-0.011
C18,-0.140,2.728,0.734,0.000,0.013,-0.018
H19,3.781,1.041,-2.261,-0.013,0.000,0.000
H20,2.208,0.669,-3.157,-0.009,-0.007,-0.007
H21,2.524,1.413,-0.193,0.003,0.001,-0.001
H22,0.138,0.775,-2.020,0.001,0.004,-0.004
H23,0.831,-0.817,-0.125,0.011,-0.009,-0.008
H24,-1.817,0.421,-0.171,0.004,-0.005,0.003
H25,-2.705,-1.623,0.560,0.000,0.001,0.003
H26,0.904,-1.738,1.695,0.009,0.015,0.002
H27,1.968,-3.839,2.229,3.472,0.088,1.489
H28,-1.163,-6.100,1.080,-0.007,-0.007,-0.002
H29,-2.446,-4.099,0.414,0.000,0.002,0.003
H30,-0.501,3.002,-2.608,0.001,-0.003,0.005
H31,-1.391,5.190,-1.867,0.002,-0.002,0.004
H32,-0.716,4.299,2.079,-0.002,0.007,0.010
H33,0.187,2.057,1.516,-0.002,-0.001,0.003

**CC#C/C=C/c1ccco1**

atom,x (Å),y (Å),z (Å),Fx (eV/Å),Fy (eV/Å),Fz (eV/Å)
C1,-1.442,-0.452,-4.422,-2.731,-1.866,-0.236
C2,-0.973,-0.506,-3.043,-0.168,-0.089,-0.147
C3,-0.584,-0.544,-1.898,-0.005,0.003,-0.007
C4,-0.126,-0.628,-0.556,0.010,-0.012,0.017
C5,0.038,0.450,0.235,-0.010,0.020,-0.030
C6,0.499,0.393,1.596,0.002,-0.022,0.005
C7,0.715,1.372,2.522,-0.003,0.044,0.012
C8,1.174,0.718,3.705,0.001,-0.008,-0.010
C9,1.204,-0.605,3.411,-0.017,0.010,-0.030
O10,0.796,-0.825,2.133,0.009,0.019,0.021
H11,-1.681,0.571,-4.708,-0.183,-0.108,-0.015
H12,-2.516,-1.180,-4.574,3.234,2.200,0.432
H13,-0.680,-0.825,-5.104,-0.152,-0.142,-0.030
H14,0.096,-1.612,-0.164,0.001,0.007,-0.007
H15,-0.181,1.438,-0.146,0.002,-0.012,0.006
H16,0.561,2.426,2.370,0.004,-0.028,0.001
H17,1.444,1.167,4.643,0.003,0.004,0.009
H18,1.475,-1.479,3.973,0.007,-0.019,0.011